Calculated conformers (gas phase, atoms numbered as in the SMILES, hydrogens last, machine-learned potential, ±0.1 kcal/mol):

**CCO[C@H]1CC[C@H]2CCC[C@@H]2[C@](Cl)(O[C@@H](C)N(C)C)C1**

conformer,shape,relative energy (kcal/mol)
1,C1-C2-O3-C4 -178°; C2-O3-C4-C5 82°; C11-C12-O14-C15 178°; C12-O14-C15-C16 100°; O14-C15-N17-C18 -60°,0.00
2,C1-C2-O3-C4 176°; C2-O3-C4-C5 153°; C11-C12-O14-C15 176°; C12-O14-C15-C16 101°; O14-C15-N17-C18 -60°,0.17
3,C1-C2-O3-C4 -178°; C2-O3-C4-C5 81°; C11-C12-O14-C15 -157°; C12-O14-C15-C16 170°; O14-C15-N17-C18 -69°,2.88
4,C1-C2-O3-C4 168°; C2-O3-C4-C5 67°; C11-C12-O14-C15 -162°; C12-O14-C15-C16 172°; O14-C15-N17-C18 -70°,3.18

**N#CC[C@H](F)c1ccc(F)cc1**

conformer,shape,relative energy (kcal/mol)
1,C2-C3-C4-F5 -173°; C3-C4-C6-C7 -92°,0.00
2,C2-C3-C4-F5 64°; C3-C4-C6-C7 -93°,0.47
3,C2-C3-C4-F5 -64°; C3-C4-C6-C7 87°,0.68